## Bonds broken and formed, computed (gas phase, 298.15 K, bond dissociation enthalpies in kJ/mol, ±2 kJ/mol)

CSC(=O)CC1CCC1 + ClCl -> ClCC1CCC1 + CSC(=O)Cl; broken C-C in CSC(=O)CC1CCC1 344.8, Cl-Cl in ClCl 242.0; formed C-Cl in ClCC1CCC1 353.2, C-Cl in CSC(=O)Cl 330.6; ΔH 586.8 - 683.8 = -97.0 kJ/mol

CSC(=O)CCC(C)=O + C -> CSC(C)=O + CCC(C)=O; broken C-C in CSC(=O)CCC(C)=O 352.3, C-H in C 438.0; formed C-C in CSC(C)=O 349.7, C-H in CCC(C)=O 425.4; ΔH 790.3 - 775.1 = 15.2 kJ/mol

CSC(=O)CN + CCl -> C + CSC(=O)C(N)Cl; broken H-C in CSC(=O)CN 327.6, C-Cl in CCl 349.7; formed H-C in C 438.0, C-Cl in CSC(=O)C(N)Cl 270.3; ΔH 677.3 - 708.3 = -31.0 kJ/mol

CSC(=O)COC(C)=O + ClCl -> Cl + CSC(=O)C(Cl)OC(C)=O; broken H-C in CSC(=O)COC(C)=O 383.1, Cl-Cl in ClCl 242.0; formed H-Cl in Cl 431.1, C-Cl in CSC(=O)C(Cl)OC(C)=O 300.2; ΔH 625.1 - 731.3 = -106.2 kJ/mol

CSC(C)=O + ClCl -> CC(=O)SCCl + Cl; broken C-H in CSC(C)=O 399.9, Cl-Cl in ClCl 242.0; formed C-Cl in CC(=O)SCCl 316.0, H-Cl in Cl 431.1; ΔH 641.9 - 747.1 = -105.2 kJ/mol

CSCC(=O)C1CC1 + ClCl -> CSCC(=O)Cl + ClC1CC1; broken C-C in CSCC(=O)C1CC1 403.8, Cl-Cl in ClCl 242.0; formed C-Cl in CSCC(=O)Cl 348.8, C-Cl in ClC1CC1 383.8; ΔH 645.8 - 732.6 = -86.8 kJ/mol

CSCC(=O)CC#N + CCl -> CSC + N#CCC(=O)CCl; broken S-C in CSCC(=O)CC#N 280.4, C-Cl in CCl 349.7; formed S-C in CSC 304.5, C-Cl in N#CCC(=O)CCl 311.3; ΔH 630.1 - 615.8 = 14.3 kJ/mol